Calculated heats of reaction (gas phase, 298.15 K, ±0.03 eV)

reaction: type, heat of reaction (eV), Gibbs energy of reaction (eV), log10 K
- C=Cc1csc(C(C)C)n1 + ClCl ⇌ C=Cc1csc(C(C)CCl)n1 + Cl: chlorination of a saturated carbon, -1.231, -1.202, 20.3